Geometry and vibrations (calculated, gas phase, Å, at the energy minimum):

**N#C[C@]1([C@H](O)[C@H](/C=N\O)CC2CCCCCC2)CCC[C@@H](Cl)CC1, C19H31ClN2O2**

55
N#C[C@]1([C@H](O)[C@H](/C=N\O)CC2CCCCCC2)CCC[C@@H](Cl)CC1
H -0.4961 -1.8890 -1.0554
C 2.8894 -0.5816 -1.4341
H -0.4956 -0.4935 0.9008
C -0.1916 -0.0392 1.8437
H 2.3374 2.1705 0.0580
H -1.1354 1.7062 4.3564
H 3.1329 0.2440 0.9236
H 4.3199 2.0100 -1.7691
H -1.0965 -2.2351 -2.6450
H -1.7977 0.5694 -5.3369
H 0.6879 2.3000 3.0296
C -0.9770 -1.4264 -1.9203
H -2.0578 -0.3508 2.8297
O 1.7930 1.7951 0.7578
C -1.0263 -0.6861 2.9483
H -0.1370 0.8739 -0.7420
N 3.7915 0.2212 -1.8463
C -3.1662 -0.0521 -3.8231
H 0.2807 -0.9713 4.6336
H -1.0276 -1.7709 2.8325
H -0.4187 1.0224 1.7657
H -1.2054 1.3942 -2.9160
H 3.0589 -1.5938 -1.7808
O 3.5714 1.5435 -1.3913
H -0.0927 1.2328 5.6764
H -1.4532 -1.0294 -4.7231
H 2.8442 1.0035 2.9847
H 1.5832 2.2326 4.5188
H 1.2712 -1.2653 -0.3248
H -2.3259 0.0979 -1.1553
C -3.3790 -1.0306 -2.6731
H 2.1212 -0.1912 4.0282
H -2.7417 -1.5366 -0.6982
C -1.7601 -0.0236 -4.4215
H -3.4042 0.9594 -3.4793
H -4.3877 -0.8855 -2.2806
C -0.0354 -0.3634 -2.5012
C 1.6798 -0.2873 -0.5847
C 2.0643 0.4104 0.7502
C 1.8937 0.5486 3.2612
C -0.2539 1.1130 4.6059
C 1.3354 -0.1681 1.9898
H -3.3444 -2.0529 -3.0613
C -0.5709 -0.3533 4.3599
C -0.7205 0.5930 -3.4842
H 0.0646 1.0787 -4.0678
Cl -1.8612 -0.8704 5.5035
H 0.7494 -0.8933 -3.0521
C 1.6818 -1.5948 2.0654
C 0.9833 1.6318 3.8353
H 1.1087 1.3438 -1.8656
C -2.3724 -0.9306 -1.5277
N 1.9448 -2.7210 2.1183
H -3.8869 -0.2856 -4.6096
C 0.6307 0.4769 -1.4073

Vibrational wavenumbers, cm⁻¹: 19, 24, 37, 38, 65, 71, 87, 102, 123, 125, 138, 150, 163, 181, 190, 219, 228, 255, 270, 278, 285, 306, 313, 335, 347, 356, 376, 391, 401, 405, 443, 458, 462, 498, 503, 508, 512, 537, 570, 592, 638, 653, 695, 742, 753, 784, 802, 814, 831, 840, 855, 867, 870, 885, 901, 903, 912, 935, 941, 943, 956, 973, 998, 1025, 1028, 1039, 1051, 1062, 1076, 1079, 1085, 1098, 1110, 1115, 1136, 1140, 1156, 1162, 1182, 1203, 1226, 1229, 1234, 1237, 1240, 1260, 1262, 1281, 1286, 1298, 1308, 1314, 1317, 1321, 1330, 1337, 1349, 1352, 1364, 1365, 1376, 1381, 1384, 1387, 1390, 1393, 1396, 1397, 1399, 1402, 1407, 1408, 1416, 1450, 1485, 1487, 1491, 1492, 1492, 1496, 1500, 1504, 1506, 1509, 1512, 1530, 1708, 2277, 3002, 3008, 3010, 3013, 3015, 3018, 3023, 3031, 3047, 3048, 3054, 3057, 3058, 3062, 3062, 3064, 3065, 3069, 3070, 3072, 3073, 3086, 3092, 3101, 3102, 3112, 3119, 3128, 3173, 3788, 3846
Zero-point energy: 1277 kJ/mol
Entropy at 298.15 K (vibrations below 60 cm^-1 counted as 60): 688.0 J/(mol K)
Rotational constants (GHz): 0.268, 0.138, 0.105

**N#C[C@]1([C@H](O)[C@H]2OCCc3cn[nH]c32)CCCCC[C@@H]1NO, C15H22N4O3**

44
N#C[C@]1([C@H](O)[C@H]2OCCc3cn[nH]c32)CCCCC[C@@H]1NO
H -1.2364 2.2940 0.4804
C 1.8325 1.2409 0.6061
C 1.2033 -0.9257 -0.5082
H -3.1007 -2.1404 0.2736
H -1.2655 -0.3431 0.4130
H 1.1638 1.3859 3.1124
H -3.8230 -1.6113 -3.1506
H 0.8555 -2.8282 -1.2910
H -1.1347 3.2825 2.6219
C 0.2226 -2.0471 -0.8498
H 2.2931 0.5551 1.3205
N -0.7297 -1.0951 -3.0215
H 4.7053 1.3085 -0.1047
C -0.5524 0.3006 0.9189
H -3.3762 -3.5520 -0.7402
O 1.9874 -0.8032 -1.6785
C -1.4109 -3.4685 0.1272
C 1.4919 2.5371 1.3379
H -1.1273 1.7497 3.4611
C -0.8550 -1.6915 -1.8185
H 0.0970 -0.6693 -3.4019
O 4.0420 1.9329 0.1969
C -2.1806 -2.0250 -1.6692
H 2.5917 -0.0597 -1.5106
H -1.0630 -4.2636 -0.5415
H -2.3211 1.3673 1.4674
N -1.9049 -0.9850 -3.6649
H 2.5446 2.2569 -1.0039
H 1.0735 3.1044 3.3726
O -0.3552 -2.5370 0.3480
H -0.2146 -0.2535 1.7969
N -0.0493 1.9527 -2.0895
H -1.6248 -3.8991 1.1024
H 2.4447 3.0362 1.5107
C -1.2651 1.5948 1.3180
C -2.7900 -1.5553 -2.8514
C 0.7882 2.3155 2.6767
C 0.2192 1.2496 -1.2102
H 1.8007 -1.3020 0.3311
N 2.8471 1.4638 -0.4424
H 0.9049 3.1908 0.6864
C 0.6474 0.4616 -0.0418
C -0.7361 2.2670 2.5828
C -2.6403 -2.7923 -0.4725

Vibrational wavenumbers, cm⁻¹: 26, 51, 66, 75, 103, 115, 121, 140, 150, 167, 199, 207, 221, 238, 259, 272, 281, 308, 315, 338, 367, 368, 393, 424, 426, 449, 501, 510, 526, 551, 573, 595, 617, 671, 678, 696, 703, 708, 761, 768, 808, 840, 865, 885, 891, 911, 942, 953, 959, 970, 972, 985, 1019, 1027, 1048, 1078, 1086, 1089, 1096, 1110, 1119, 1119, 1142, 1156, 1170, 1178, 1196, 1220, 1240, 1244, 1246, 1252, 1277, 1288, 1300, 1308, 1313, 1322, 1338, 1349, 1361, 1371, 1376, 1386, 1396, 1397, 1402, 1404, 1409, 1416, 1425, 1453, 1476, 1479, 1489, 1493, 1495, 1497, 1504, 1512, 1518, 1549, 1630, 2276, 2980, 3000, 3006, 3026, 3032, 3033, 3036, 3048, 3057, 3059, 3068, 3082, 3082, 3092, 3100, 3117, 3140, 3248, 3455, 3571, 3663, 3833
Zero-point energy: 985 kJ/mol
Entropy at 298.15 K (vibrations below 60 cm^-1 counted as 60): 600.3 J/(mol K)
Rotational constants (GHz): 0.463, 0.220, 0.199

**N#C[C@]1(C=O)C[C@H]2CCOC[C@@]2(F)N1, C9H11FN2O2**

25
N#C[C@]1(C=O)C[C@H]2CCOC[C@@]2(F)N1
O -1.3046 -1.1870 1.8372
H -1.7299 0.8714 -0.8603
H -0.6174 0.4051 2.8729
O 2.2095 -1.4689 -1.7622
N 3.2720 2.5459 -0.7730
C 0.3476 0.6853 -1.5002
C 2.3863 -0.7354 -0.8290
C 2.5024 1.6848 -0.6992
C -0.3529 0.7681 0.7679
H -2.9504 -1.0200 0.6036
H -2.1647 -2.6062 0.6981
C -0.8335 0.3097 -0.5997
H -0.2198 -1.7644 -0.5387
H 3.1270 -0.9530 -0.0417
H 1.5607 0.8539 1.5101
C -1.1435 -1.1866 -0.5750
H 0.4533 0.0303 -2.3620
C -1.9821 -1.5363 0.6404
H -2.1089 0.7135 1.9605
N 1.0224 0.4182 0.7757
C 1.5761 0.5500 -0.5773
F -0.5025 2.1699 0.8421
C -1.1390 0.2043 1.9387
H 0.2604 1.7137 -1.8394
H -1.6684 -1.4664 -1.4895

Vibrational wavenumbers, cm⁻¹: 57, 67, 97, 142, 156, 184, 231, 274, 295, 326, 330, 378, 435, 449, 463, 502, 535, 544, 574, 666, 692, 706, 792, 826, 852, 899, 926, 950, 994, 997, 1019, 1049, 1065, 1074, 1118, 1151, 1158, 1181, 1222, 1234, 1251, 1281, 1302, 1324, 1342, 1348, 1363, 1392, 1397, 1403, 1423, 1466, 1485, 1495, 1500, 1510, 1793, 2278, 2964, 2984, 3013, 3056, 3084, 3093, 3110, 3111, 3123, 3148, 3578
Zero-point energy: 522 kJ/mol
Entropy at 298.15 K (vibrations below 60 cm^-1 counted as 60): 456.4 J/(mol K)
Rotational constants (GHz): 1.133, 0.604, 0.478

**N#C[C@]1(C=O)C[C@@H]2CCOC[C@@]2(F)N1, C9H11FN2O2**

25
N#C[C@]1(C=O)C[C@@H]2CCOC[C@@]2(F)N1
C -1.1522 1.0449 -0.2773
C -1.4619 0.6219 -2.7358
H 0.0157 1.4746 2.4703
H -0.6760 -0.4925 1.1288
H -0.7302 1.9683 -0.6672
C 1.7764 -1.2056 0.2862
F 1.5204 0.7483 -0.9803
H 2.5072 -1.5781 -0.4287
N -0.1014 -0.8573 -1.3408
C 0.6509 1.0875 1.6732
C 1.6572 0.0973 2.2574
C -0.1595 0.3373 0.6362
H 0.3385 -1.0105 -2.2375
C 0.7789 -0.2853 -0.3783
H 1.1203 -0.6976 2.7912
O 2.4924 -0.4821 1.2643
H 2.3322 0.5856 2.9550
N -1.6051 1.0592 -3.7974
H 1.1772 1.9231 1.2127
H -2.1135 1.2413 0.1887
H -2.5323 -1.7831 -1.8856
C -2.4919 -0.9397 -1.1775
C -1.3049 0.0121 -1.4130
H 1.2340 -2.0483 0.7287
O -3.2724 -0.8210 -0.2734

Vibrational wavenumbers, cm⁻¹: 46, 74, 104, 149, 173, 193, 245, 270, 302, 334, 349, 390, 392, 452, 489, 509, 535, 548, 584, 650, 697, 743, 759, 833, 853, 904, 928, 934, 975, 989, 1030, 1053, 1074, 1114, 1138, 1148, 1157, 1183, 1212, 1233, 1256, 1272, 1292, 1303, 1325, 1355, 1379, 1392, 1402, 1417, 1426, 1458, 1487, 1491, 1493, 1507, 1792, 2283, 2970, 2984, 3013, 3034, 3060, 3093, 3114, 3118, 3125, 3156, 3563
Zero-point energy: 522 kJ/mol
Entropy at 298.15 K (vibrations below 60 cm^-1 counted as 60): 452.5 J/(mol K)
Rotational constants (GHz): 1.302, 0.515, 0.455

**N#C[C@]1(C=O)CCCS[C@H]1C(=O)N[C@H]1N[C@@H]2NCCC[C@H]2O1, C14H20N4O3S**

42
N#C[C@]1(C=O)CCCS[C@H]1C(=O)N[C@H]1N[C@@H]2NCCC[C@H]2O1
H -0.7568 1.2603 3.6158
N 1.7224 -3.1105 -2.1365
H 3.3856 -1.0657 -1.8736
N -5.0420 1.6739 2.5531
H 2.0117 -3.9753 -4.0123
H 1.1880 -0.1906 -3.7912
H -0.9560 4.3589 1.4315
C 2.5047 -1.8763 -4.2145
N 1.5462 -1.6157 -0.1930
H 2.0665 0.1380 0.8310
S -1.9851 2.5100 0.4185
O -0.2564 -0.5401 2.0529
H -2.6533 3.6028 3.0729
C 1.6806 -3.0219 -3.6042
C -1.7526 1.6968 3.5307
C -1.6586 3.1543 3.0906
H 2.6538 -3.3682 -1.8261
H -0.1133 1.0810 -0.6373
H 0.8345 -2.0611 0.3719
H -1.0645 3.7034 3.8229
C -1.0143 3.3108 1.7201
O 2.0570 0.3702 -1.2296
H 2.3158 -1.8331 -5.2876
H -2.2208 1.6392 4.5143
H -2.6357 0.2503 0.4877
C -3.9506 1.2917 2.5278
H -2.1264 -0.8477 4.0056
C 1.5057 -0.1740 -0.0490
C -0.6067 0.1813 1.1247
H -0.0010 2.9027 1.7114
H 2.8905 0.2516 -3.9463
N 0.1549 0.3831 0.0396
H 0.4002 -1.5545 -1.9853
C 2.2087 -0.5101 -3.5696
O -3.1598 -1.5036 2.3988
C -1.9846 0.8505 1.1275
H 0.6320 -2.9001 -3.8857
C 1.4090 -1.8030 -1.6218
C -2.5593 0.8216 2.5592
C -2.6023 -0.6508 3.0335
C 2.3645 -0.7306 -2.0898
H 3.5675 -2.0995 -4.0886

Vibrational wavenumbers, cm⁻¹: 15, 27, 44, 59, 85, 108, 110, 135, 140, 157, 177, 192, 228, 235, 242, 300, 306, 332, 338, 354, 364, 377, 394, 434, 451, 465, 482, 500, 517, 537, 562, 589, 615, 630, 667, 690, 736, 754, 801, 819, 837, 856, 860, 871, 893, 907, 913, 926, 931, 950, 981, 994, 1026, 1032, 1049, 1058, 1068, 1080, 1102, 1107, 1114, 1121, 1154, 1160, 1179, 1181, 1211, 1216, 1221, 1240, 1247, 1252, 1284, 1297, 1306, 1322, 1327, 1342, 1348, 1372, 1379, 1380, 1383, 1393, 1394, 1401, 1408, 1431, 1435, 1471, 1480, 1489, 1491, 1498, 1501, 1510, 1532, 1706, 1780, 2286, 2954, 2986, 3005, 3030, 3037, 3039, 3043, 3044, 3052, 3068, 3086, 3088, 3090, 3102, 3106, 3107, 3114, 3492, 3550, 3591
Zero-point energy: 911 kJ/mol
Entropy at 298.15 K (vibrations below 60 cm^-1 counted as 60): 609.4 J/(mol K)
Rotational constants (GHz): 0.577, 0.134, 0.124

**N#C[C@]1(C=O)NC[C@H](F)[C@H]1NO, C6H8FN3O2**

20
N#C[C@]1(C=O)NC[C@H](F)[C@H]1NO
H 0.4407 -2.3313 -0.5275
C 1.5211 0.9121 -1.4989
H -1.6169 -2.3694 0.8344
C 0.2545 0.2440 1.5785
C 0.3117 0.4063 -0.8466
N 2.4733 1.3376 -1.9988
O -1.2712 -1.7396 0.1978
N -0.4657 1.5178 -0.2879
O -0.0512 -1.2732 -2.5245
C -0.8615 1.1313 1.0717
N 0.1545 -1.8847 0.3404
H -1.5237 0.0437 -2.0537
C 0.7120 -0.5535 0.3604
F 1.3133 1.0589 1.9688
C -0.5058 -0.3458 -1.9095
H -0.9949 2.0123 1.6937
H -1.7906 0.5669 1.0396
H 0.1137 2.3443 -0.2470
H 1.7923 -0.6794 0.3922
H -0.0057 -0.3981 2.4168

Vibrational wavenumbers, cm⁻¹: 30, 106, 125, 144, 167, 176, 206, 242, 273, 338, 341, 375, 431, 468, 516, 540, 621, 698, 750, 785, 843, 887, 895, 927, 968, 1013, 1032, 1077, 1091, 1113, 1128, 1164, 1176, 1279, 1287, 1309, 1346, 1360, 1370, 1371, 1406, 1487, 1494, 1509, 1778, 2288, 3003, 3089, 3112, 3119, 3148, 3464, 3558, 3835
Zero-point energy: 396 kJ/mol
Entropy at 298.15 K (vibrations below 60 cm^-1 counted as 60): 437.0 J/(mol K)
Rotational constants (GHz): 1.151, 1.023, 0.718